**Tautomeric equilibria, calculated (isolated molecules, 298.15 K, machine-learned potential, ±0.02 eV)**

tautomer A: tautomer B | ΔH (A to B) (eV) | ΔG (A to B) (eV) | B at equilibrium (%)
C#CC1C=C(O)N(S(C)(=O)=O)C1: C#CC1CC(=O)N(S(C)(=O)=O)C1 | -0.808 | -0.822 | >99